# Calculated isomers (isolated molecules, 298.15 K, ±0.4 kcal/mol)

## C15H12FN3O2S

isomer: ΔH relative to the lowest isomer listed (kcal/mol)
- N#C[C@H]1CS[C@](C#Cc2ccccn2)(C[C@@H](O)F)O[C@@H]1C#N: 0.0
- N#C[C@H]1CS[C@@](C#Cc2ccccn2)(C[C@H](O)F)O[C@H]1C#N: 6.6
- N#C[C@H]1CS[C@](C#Cc2ccccn2)(C[C@H](O)F)O[C@H]1C#N: 1.1
- N#C[C@H]1CS[C@@](C#Cc2ccccn2)(C[C@H](O)F)O[C@@H]1C#N: 2.6

## C7H9F3

- FC(F)[C@H]1C=CCC[C@@H]1F: 11.1
- CCC1=C[C@H](C(F)(F)F)C1: 23.9
- FC(F)(F)[C@H]1C=CCCC1: 0.0